# Electron affinities of radicals, calculated (gas phase, 298.15 K, from a machine-learned potential, ±2 kJ/mol)

radical: anion | electron affinity (kJ/mol)
- CC(C)(C)CCCCC[NH]: CC(C)(C)CCCCC[NH-] | 78.7
- CCCC(=O)[CH]SC: CCCC(=O)[CH-]SC | 179.3
- CC[CH]C(=O)CSC: CC[CH-]C(=O)CSC | 184.4
- C[Si](C)(C)C1CCC=CC1CC[O]: C[Si](C)(C)C1CCC=CC1CC[O-] | 217.1
- [CH2]C(=O)ON=CC=O: [CH2-]C(=O)ON=CC=O | 242.1
- C=CC1=Cc2ccccc2[N]1: C=Cc1cc2ccccc2[n-]1 | 245.0